## Computed conformers (gas phase, atoms numbered as in the SMILES, hydrogens last, ±0.1 kcal/mol)

### O=C1OC[C@H]([C@H]2CO2)[C@@H]1c1ccccc1

conformer	shape	ΔE (kcal/mol)
1	C4-C5-C6-C7 -26°; C5-C9-C10-C11 -91°	0.00
2	C4-C5-C6-C7 98°; C5-C9-C10-C11 -88°	0.59
3	C4-C5-C6-C7 -38°; C5-C9-C10-C11 -87°	1.60
4	C4-C5-C6-C7 92°; C5-C9-C10-C11 -92°	2.17
5	C4-C5-C6-C7 -158°; C5-C9-C10-C11 -105°	3.62

### O=C1OC[C@H]([C@@H]2CO2)[C@H]1c1ccccc1

conformer	shape	ΔE (kcal/mol)
1	C4-C5-C6-C7 149°; C5-C9-C10-C11 -103°	0.00
2	C4-C5-C6-C7 20°; C5-C9-C10-C11 -101°	0.01
3	C4-C5-C6-C7 -89°; C5-C9-C10-C11 -80°	0.78
4	C4-C5-C6-C7 145°; C5-C9-C10-C11 -83°	1.15
5	C4-C5-C6-C7 -87°; C5-C9-C10-C11 12°	1.76

### O=C1OC[C@H](CCO)[C@H]1C(F)(F)F

conformer	shape	ΔE (kcal/mol)
1	C4-C5-C6-C7 68°; C5-C6-C7-O8 -64°; C6-C7-O8-H21 -178°; C5-C9-C10-F11 -56°	0.00
2	C4-C5-C6-C7 -52°; C5-C6-C7-O8 -67°; C6-C7-O8-H21 167°; C5-C9-C10-F11 178°	0.38
3	C4-C5-C6-C7 68°; C5-C6-C7-O8 -63°; C6-C7-O8-H21 -78°; C5-C9-C10-F11 -56°	0.82
4	C4-C5-C6-C7 174°; C5-C6-C7-O8 -61°; C6-C7-O8-H21 173°; C5-C9-C10-F11 177°	0.84
5	C4-C5-C6-C7 71°; C5-C6-C7-O8 57°; C6-C7-O8-H21 71°; C5-C9-C10-F11 -63°	1.45